## Reaction energies (calculated, isolated molecules, 298.15 K, machine-learned potential, ±0.03 eV)

| reaction | type | ΔH (eV) | ΔG (eV) |
| --- | --- | --- | --- |
| CC(=O)NN1CCC(N)C1 + O ⇌ CC(=O)O + NC1CCN(N)C1 | hydrolysis of the C(=O)-N bond | 0.179 | 0.124 |
| CC(=O)NN1CCC(N)C1 + ClCl ⇌ CC(=O)NN1CCC(N)(Cl)C1 + Cl | chlorination of a saturated carbon | -1.508 | -1.451 |
| CC(=O)NN1CCC(S(C)(=O)=O)C1 + C ⇌ CC + CS(=O)(=O)C1CCN(NC=O)C1 | exchange of groups with methane | 0.355 | 0.378 |
| CC(=O)NN1CCC(S(C)(=O)=O)C1 + ClCl ⇌ CC(=O)NN1CCC(S(=O)(=O)CCl)C1 + Cl | chlorination of a saturated carbon | -1.002 | -0.959 |
| CC(=O)NN1CCC(S)C1 + O ⇌ CC(=O)O + NN1CCC(S)C1 | hydrolysis of the C(=O)-N bond | 0.207 | 0.107 |
| CC(=O)NN1CCC(S)C1 + ClCl ⇌ CC(=O)NN1CC(S)CC1Cl + Cl | chlorination of a saturated carbon | -1.477 | -1.479 |
| CC(=O)NN1CCC([N+](=O)[O-])C1 + ClCl ⇌ CC(=O)NN1CCC(Cl)([N+](=O)[O-])C1 + Cl | chlorination of a saturated carbon | -1.127 | -1.092 |
| CC(=O)NN1CCC([N+](=O)[O-])C1 + O ⇌ CC(=O)O + NN1CCC([N+](=O)[O-])C1 | hydrolysis of the C(=O)-N bond | 0.150 | 0.075 |